**Computed conformers (gas phase, atoms numbered as in the SMILES, hydrogens last, ±0.004 eV)**

**OCC[C@@H](c1ccccc1)c1ccc(F)cc1**

conformer: shape, energy above the lowest (eV)
- 1: H18-O1-C2-C3 -69°; O1-C2-C3-C4 -56°; C2-C3-C4-C5 172°; C3-C4-C5-C6 -159°; C3-C4-C11-C12 99°, 0.000
- 2: H18-O1-C2-C3 64°; O1-C2-C3-C4 -83°; C2-C3-C4-C5 59°; C3-C4-C5-C6 -104°; C3-C4-C11-C12 161°, 0.021
- 3: H18-O1-C2-C3 176°; O1-C2-C3-C4 178°; C2-C3-C4-C5 63°; C3-C4-C5-C6 70°; C3-C4-C11-C12 164°, 0.038
- 4: H18-O1-C2-C3 82°; O1-C2-C3-C4 -53°; C2-C3-C4-C5 179°; C3-C4-C5-C6 63°; C3-C4-C11-C12 137°, 0.048
- 5: H18-O1-C2-C3 -60°; O1-C2-C3-C4 -179°; C2-C3-C4-C5 62°; C3-C4-C5-C6 32°; C3-C4-C11-C12 102°, 0.058

**S[C@@H](c1ccccc1)C1CC1**

- 1: H12-S1-C2-C3 44°; S1-C2-C3-C4 60°; S1-C2-C9-C10 81°, 0.000
- 2: H12-S1-C2-C3 60°; S1-C2-C3-C4 39°; S1-C2-C9-C10 -82°, 0.026
- 3: H12-S1-C2-C3 -45°; S1-C2-C3-C4 -84°; S1-C2-C9-C10 39°, 0.033
- 4: H12-S1-C2-C3 -55°; S1-C2-C3-C4 80°; S1-C2-C9-C10 152°, 0.047
- 5: H12-S1-C2-C3 54°; S1-C2-C3-C4 64°; S1-C2-C9-C10 42°, 0.072